# Computed enthalpies of homolysis (isolated molecules, 298.15 K, from a machine-learned potential, ±0.02 eV)

## C=C(C)c1ccon1

bond: radicals formed, enthalpy of homolysis (eV)
- C-C: C=[C]c1ccon1 + [CH3] (methyl radical), 4.328
- C-C: C=[C]C + [c]1ccon1, 5.198
- C-H: [CH]=C(C)c1ccon1 + [H] (hydrogen atom), 4.867
- C-H: [CH2]C(=C)c1ccon1 + [H] (hydrogen atom), 3.904
- C-H: C=C(C)c1[c]con1 + [H] (hydrogen atom), 5.245
- C-H: C=C(C)c1c[c]on1 + [H] (hydrogen atom), 5.144

## CSc1cc(F)n[nH]1

- C-S: [CH3] (methyl radical) + Fc1cc([S])[nH]n1, 2.727
- C-S: C[S] + Fc1c[c][nH]n1, 3.993
- C-F: CSc1c[c]n[nH]1 + [F] (fluorine atom), 5.558
- C-H: [CH2]Sc1cc(F)n[nH]1 + [H] (hydrogen atom), 4.115
- C-H: CSc1[c]c(F)n[nH]1 + [H] (hydrogen atom), 5.299
- N-H: CSC1=CC(F)=N[N]1 + [H] (hydrogen atom), 4.160

## NC1=NNCC1

- C-N: [NH2] (amino radical) + [C]1=NNCC1, 4.653
- N-H: [NH]C1=NNCC1 + [H] (hydrogen atom), 3.525
- N-H: NC1=N[N]CC1 + [H] (hydrogen atom), 3.544
- C-H: NC1=NN[CH]C1 + [H] (hydrogen atom), 3.908
- C-H: NC1=NNC[CH]1 + [H] (hydrogen atom), 3.625

## CC(O)C(O)N(C)C

- C-C: [CH3] (methyl radical) + CN(C)C(O)[CH]O, 3.743
- C-O: C[CH]C(O)N(C)C + [OH] (hydroxyl radical), 4.217
- C-C: C[CH]O + CN(C)[CH]O, 3.619
- C-O: CC(O)[CH]N(C)C + [OH] (hydroxyl radical), 4.056
- C-N: CC(O)[CH]O + C[N]C, 3.543
- C-N: C[N]C(O)C(C)O + [CH3] (methyl radical), 3.433
- C-H: [CH2]C(O)C(O)N(C)C + [H] (hydrogen atom), 4.456
- C-H: C[C](O)C(O)N(C)C + [H] (hydrogen atom), 4.043
- O-H: CC([O])C(O)N(C)C + [H] (hydrogen atom), 4.578
- C-H: CC(O)[C](O)N(C)C + [H] (hydrogen atom), 4.116
- O-H: CC(O)C([O])N(C)C + [H] (hydrogen atom), 4.557
- C-H: [CH2]N(C)C(O)C(C)O + [H] (hydrogen atom), 4.013

## OCCN1CCN=N1

- C-O: [OH] (hydroxyl radical) + [CH2]CN1CCN=N1, 4.152
- C-C: [CH2]O + [CH2]N1CCN=N1, 3.514
- C-N: [CH2]CO + C1CN=N[N]1, 3.488
- O-H: [O]CCN1CCN=N1 + [H] (hydrogen atom), 4.587
- C-H: O[CH]CN1CCN=N1 + [H] (hydrogen atom), 4.105
- C-H: OC[CH]N1CCN=N1 + [H] (hydrogen atom), 3.999
- C-H: OCCN1[CH]CN=N1 + [H] (hydrogen atom), 3.899
- C-H: OCCN1C[CH]N=N1 + [H] (hydrogen atom), 3.539

## OCCB(O)O

- C-O: [OH] (hydroxyl radical) + [CH2]CB(O)O, 4.158
- C-C: [CH2]O + [CH2]B(O)O, 3.688
- C-B: [CH2]CO + O[B]O, 4.619
- B-O: O[B]CCO + [OH] (hydroxyl radical), 6.596
- O-H: [O]CCB(O)O + [H] (hydrogen atom), 4.583
- C-H: O[CH]CB(O)O + [H] (hydrogen atom), 4.123
- C-H: OC[CH]B(O)O + [H] (hydrogen atom), 4.130
- O-H: [O]B(O)CCO + [H] (hydrogen atom), 5.004

## CN(C)CC=CO

- C-N: [CH3] (methyl radical) + C[N]CC=CO, 3.446
- C-N: C[N]C + [CH2]C=CO, 2.983
- C-C: [CH2]N(C)C + [CH]=CO, 4.301
- C-O: [CH]=CCN(C)C + [OH] (hydroxyl radical), 4.970
- C-H: [CH2]N(C)CC=CO + [H] (hydrogen atom), 4.106
- C-H: CN(C)[CH]C=CO + [H] (hydrogen atom), 3.593
- C-H: CN(C)C[C]=CO + [H] (hydrogen atom), 4.940
- C-H: CN(C)CC=[C]O + [H] (hydrogen atom), 4.771
- O-H: CN(C)CC=C[O] + [H] (hydrogen atom), 3.822

## CCC1CCCC1CC

- C-C: [CH3] (methyl radical) + [CH2]C1CCCC1CC, 3.854
- C-C: [CH2]C (ethyl radical) + CCC1[CH]CCC1, 3.701
- C-H: [CH2]CC1CCCC1CC + [H] (hydrogen atom), 4.398
- C-H: C[CH]C1CCCC1CC + [H] (hydrogen atom), 4.264
- C-H: CC[C]1CCCC1CC + [H] (hydrogen atom), 4.131
- C-H: CCC1[CH]CCC1CC + [H] (hydrogen atom), 4.183
- C-H: CCC1C[CH]CC1CC + [H] (hydrogen atom), 4.162